Conformers (computed, isolated molecules, atoms numbered as in the SMILES, hydrogens last, ±0.1 kcal/mol):

**C[C@](C(N)=O)([C@@H]1CCCNC1)[C@H](CO)C1CCC1**

conformer: shape | ΔE (kcal/mol)
1: C1-C2-C3-N4 34°; C2-C3-N4-H22 171°; C1-C2-C6-C7 57°; C1-C2-C12-C13 -30°; C2-C12-C13-O14 -63°; C2 on C6 equatorial; hydrogen bond N4-H···O14 2.14 Å | 0.00
2: C1-C2-C3-N4 -168°; C2-C3-N4-H22 20°; C1-C2-C6-C7 68°; C1-C2-C12-C13 -70°; C2-C12-C13-O14 148°; C2 on C6 equatorial | 2.75
3: C1-C2-C3-N4 -39°; C2-C3-N4-H22 179°; C1-C2-C6-C7 156°; C1-C2-C12-C13 -71°; C2-C12-C13-O14 131°; C2 on C6 equatorial | 4.37
4: C1-C2-C3-N4 -167°; C2-C3-N4-H22 -20°; C1-C2-C6-C7 55°; C1-C2-C12-C13 43°; C2-C12-C13-O14 152°; C2 on C6 equatorial | 4.72
5: C1-C2-C3-N4 -169°; C2-C3-N4-H22 -21°; C1-C2-C6-C7 51°; C1-C2-C12-C13 46°; C2-C12-C13-O14 142°; C2 on C6 axial | 5.40

**C[C@](C(N)=O)(c1ncncn1)c1cc(CN)cc2ccccc12**

1: C1-C2-C3-N4 -165°; C2-C3-N4-H27 -13°; C1-C2-C6-N7 -165°; C1-C2-C12-C13 -104°; C13-C14-C15-N16 -56°; hydrogen bond N4-H···N7 2.19 Å | 0.00
2: C1-C2-C3-N4 -165°; C2-C3-N4-H27 -173°; C1-C2-C6-N7 15°; C1-C2-C12-C13 -102°; C13-C14-C15-N16 67°; hydrogen bond N4-H···N11 2.15 Å | 0.21
3: C1-C2-C3-N4 -165°; C2-C3-N4-H27 -173°; C1-C2-C6-N7 15°; C1-C2-C12-C13 -103°; C13-C14-C15-N16 164°; hydrogen bond N4-H···N11 2.15 Å | 0.38
4: C1-C2-C3-N4 -166°; C2-C3-N4-H27 -172°; C1-C2-C6-N7 -165°; C1-C2-C12-C13 -104°; C13-C14-C15-N16 46°; hydrogen bond N4-H···N7 2.18 Å | 0.54
5: C1-C2-C3-N4 -166°; C2-C3-N4-H27 -8°; C1-C2-C6-N7 -166°; C1-C2-C12-C13 -102°; C13-C14-C15-N16 -176°; hydrogen bond N4-H···N7 2.15 Å | 0.59

**C[C@](C(N)=O)(c1ncsc1CN)N1CC[C@H](OC(F)(F)F)C1**

1: C1-C2-C3-N4 101°; C2-C3-N4-H26 -168°; C1-C2-C6-N7 -42°; S9-C10-C11-N12 -27°; C10-C11-N12-H31 -74° | 0.00
2: C1-C2-C3-N4 -178°; C2-C3-N4-H26 3°; C1-C2-C6-N7 34°; S9-C10-C11-N12 94°; C10-C11-N12-H31 -66°; hydrogen bond N4-H···N12 2.01 Å | 0.35
3: C1-C2-C3-N4 79°; C2-C3-N4-H26 14°; C1-C2-C6-N7 -116°; S9-C10-C11-N12 33°; C10-C11-N12-H31 72° | 1.07
4: C1-C2-C3-N4 -56°; C2-C3-N4-H26 -170°; C1-C2-C6-N7 4°; S9-C10-C11-N12 -50°; C10-C11-N12-H31 -76° | 1.23
5: C1-C2-C3-N4 75°; C2-C3-N4-H26 10°; C1-C2-C6-N7 -149°; S9-C10-C11-N12 -121°; C10-C11-N12-H31 132°; hydrogen bond N12-H···O5 2.10 Å | 3.89

**C[C@H](C(N)=O)C1(Br)CCCCC1**

1: C1-C2-C3-N4 119°; C2-C3-N4-H17 2°; C1-C2-C6-Br7 -71°; C2 on C6 equatorial; Br7 on C6 axial | 0.00
2: C1-C2-C3-N4 -58°; C2-C3-N4-H17 -18°; C1-C2-C6-Br7 53°; C2 on C6 equatorial; Br7 on C6 axial | 0.15
3: C1-C2-C3-N4 145°; C2-C3-N4-H17 171°; C1-C2-C6-Br7 -163°; C2 on C6 equatorial; Br7 on C6 axial | 0.80
4: C1-C2-C3-N4 135°; C2-C3-N4-H17 13°; C1-C2-C6-Br7 60°; C2 on C6 equatorial; Br7 on C6 axial | 3.48
5: C1-C2-C3-N4 -62°; C2-C3-N4-H17 14°; C1-C2-C6-Br7 177°; C2 on C6 equatorial; Br7 on C6 axial | 5.08

**C[C@H](C(N)=O)[C@]1(F)C[C@]2(Cl)CSCO[C@H]21**

1: C1-C2-C3-N4 161°; C2-C3-N4-H20 16°; C1-C2-C6-F7 -162°; C8 on C9 equatorial; Cl10 on C9 axial; C6 on C15 equatorial | 0.00
2: C1-C2-C3-N4 -158°; C2-C3-N4-H20 177°; C1-C2-C6-F7 67°; C8 on C9 equatorial; Cl10 on C9 axial; C6 on C15 equatorial; hydrogen bond N4-H···O14 2.04 Å | 0.02
3: C1-C2-C3-N4 -164°; C2-C3-N4-H20 19°; C1-C2-C6-F7 70°; hydrogen bond N4-H···O14 2.01 Å | 0.50
4: C1-C2-C3-N4 -18°; C2-C3-N4-H20 12°; C1-C2-C6-F7 -54°; C8 on C9 equatorial; Cl10 on C9 axial; C6 on C15 equatorial | 0.52
5: C1-C2-C3-N4 101°; C2-C3-N4-H20 -173°; C1-C2-C6-F7 -75° | 0.77

**C[C@H](C(N)=O)[C@]1(F)C[C@@]2(Cl)CSCO[C@H]21**

1: C1-C2-C3-N4 149°; C2-C3-N4-H20 16°; C1-C2-C6-F7 -167° | 0.00
2: C1-C2-C3-N4 124°; C2-C3-N4-H20 -9°; C1-C2-C6-F7 -71° | 0.17
3: C1-C2-C3-N4 -23°; C2-C3-N4-H20 178°; C1-C2-C6-F7 -58° | 0.52
4: C1-C2-C3-N4 -135°; C2-C3-N4-H20 10°; C1-C2-C6-F7 64°; hydrogen bond N4-H···O14 2.09 Å | 1.55
5: C1-C2-C3-N4 152°; C2-C3-N4-H20 170°; C1-C2-C6-F7 -167° | 2.28